Geometry, calculated (isolated molecules, Å, at the energy minimum)

19
C9H6F3N
H -1.4892 0.8937 -2.7452
H -0.4791 -2.5856 0.3202
C -0.1043 0.7074 0.8554
F 1.7650 -2.2641 -0.9600
C -0.4623 1.9374 0.3029
F 1.9025 -3.3325 0.9062
C -0.2480 -0.4583 0.1119
H 0.2867 0.6697 1.8625
C 1.5774 -2.1557 0.3599
N -0.2025 4.0961 1.7155
C -0.7494 -0.3792 -1.1866
C -1.1026 0.8466 -1.7379
F 2.4492 -1.2503 0.8133
C -0.3175 3.1329 1.0831
C -0.9623 2.0115 -0.9974
H -0.8594 -1.2831 -1.7700
C 0.1537 -1.7838 0.6964
H 0.0787 -1.7726 1.7821
H -1.2365 2.9698 -1.4122

Structure: N#Cc1cccc(CC(F)(F)F)c1

25
C7H8N6O2S2
H -2.4360 0.7396 -1.5408
O -1.2513 1.5459 -0.0335
H 1.2532 2.6197 1.9272
C 1.4886 2.3895 0.9013
N 0.4123 -2.0900 1.8633
N -0.6676 -1.3635 -2.1124
H 1.0218 -1.9259 -3.3123
O 0.8898 -1.9112 3.1545
N 0.5267 -1.3534 -0.2883
S 2.2894 -0.1950 1.4681
H -1.7200 -0.7489 1.0169
N 1.3293 3.3348 -0.0584
H 0.4039 -2.5764 3.6488
C 0.6330 -1.6883 -2.3377
H -3.2449 0.9658 0.0272
N 1.6295 2.9130 -1.2464
C -1.9123 -0.7152 -0.0536
C 0.9688 -1.2847 1.0426
H -2.7300 -1.3996 -0.2759
C -2.3045 0.6945 -0.4583
S 2.1372 1.3234 -1.2374
H -1.3438 2.4046 -0.4506
C -0.7105 -1.1572 -0.8116
C 1.9307 1.1732 0.4399
N 1.4066 -1.6948 -1.2726

Structure: OCCc1ncnn1/C(=N/O)Sc1cnns1

22
C6H8F2N4O2
C -0.7450 2.1356 -0.2382
C 1.4867 1.0620 -0.3379
N -1.0015 -1.8443 1.7305
C -0.6449 -1.0690 0.6534
O 3.5103 1.3999 -1.1220
O -0.3739 0.0823 2.4909
F -1.8061 2.4073 0.5491
H 4.2285 2.0062 -0.9264
F -1.2001 1.3673 -1.2727
H 1.4416 0.2314 -1.0368
H -0.5842 -3.5929 -0.2938
N -0.6736 -1.5378 -0.6492
N -0.8446 -1.1996 2.8068
H -1.0845 -0.8639 -1.2755
C 0.3122 1.3739 0.5457
N 2.5162 1.8024 -0.2322
H -0.3655 3.0659 -0.6564
H 0.6482 2.0365 1.3431
H -2.2303 -2.9929 -0.4949
C -0.2428 0.1322 1.1543
C -1.2002 -2.8837 -0.8394
H -1.1463 -3.1188 -1.8984

Structure: CNc1nnoc1[C@@H](/C=N/O)C(F)F

35
C14H15N2O2PS
P -1.9185 -1.0341 -1.9673
C -1.9821 -2.8065 -1.4680
H 2.5653 2.4411 -1.8749
N 2.4927 1.2327 1.9197
O 3.7511 -0.0294 -1.3828
H -0.3616 -0.1805 -3.6370
C -1.5316 0.4280 3.0883
H 0.9081 -0.1839 -1.6572
C -1.5989 -0.1811 0.7153
C 3.4897 2.5419 -1.3126
H 3.4357 3.3627 -0.6035
H 4.3353 2.6694 -1.9852
C 1.1058 0.4705 0.3966
H -2.5842 -2.9217 -0.5688
H -4.6516 -0.5176 2.1891
C 2.4140 0.8863 0.6131
C -2.9729 -0.4555 0.8755
H -3.3643 0.2413 4.1698
C -0.8901 0.2838 1.8493
H -3.5551 -0.7694 0.0197
C 0.3865 -0.0403 -0.7225
C -0.9292 -0.3723 -0.5718
O 4.9219 1.2437 0.4205
N 1.3519 1.0713 2.5885
S 3.7894 1.0406 -0.4358
H 0.2202 -1.7337 -2.9891
H -1.1336 -1.6826 -4.1304
H -0.9834 -3.2007 -1.2791
H -0.9553 0.7802 3.9322
C 0.4944 0.6119 1.6624
C -0.6617 -1.1691 -3.2930
H 3.3302 1.5264 2.3956
C -3.5961 -0.3045 2.0971
C -2.8714 0.1301 3.2146
H -2.4506 -3.3789 -2.2685

Structure: CP(C)c1cc2c(S(C)(=O)=O)[nH]nc2c2ccccc12

21
C6H13NO
H 2.1547 0.6506 -0.3933
H 1.1893 2.8234 1.5676
H -2.0105 0.7801 -1.4669
H 0.1005 -2.3475 -0.8922
C 1.5131 -0.0741 -0.8833
H -0.8265 -1.1465 -1.7840
H -2.6019 0.1767 0.0724
C -0.5301 -1.4650 -0.7852
H 1.2686 -0.2452 1.8825
C 0.6586 -0.9454 1.3215
C -0.5734 0.8838 0.1274
H 1.2333 0.3161 -1.8629
O 1.1104 1.9436 1.1940
C 0.2636 -0.3820 -0.0491
H -1.4239 -1.7607 -0.2373
H -0.2295 -1.1813 1.9094
N -0.2084 1.9726 0.6973
C -1.9823 0.9445 -0.3901
H 2.0761 -0.9958 -1.0374
H 1.2224 -1.8686 1.1795
H -2.4040 1.9206 -0.1700

Structure: C/C(=N/O)C(C)(C)C

21
C6H13NO
C 1.4275 0.1468 -1.0770
H -0.3940 -2.7118 -0.2131
H -1.6382 1.5735 -0.3407
C 0.2720 0.5566 -0.1578
C -0.3262 -0.6902 0.4632
H -0.8335 -1.5270 -1.4547
H 1.5747 1.0467 1.5087
H -0.3868 2.1644 -1.4392
H -1.9550 -1.9274 -0.1428
H 0.0043 1.8343 1.5762
H -1.1999 0.6378 -1.7745
C 0.7993 1.5146 0.9054
H -0.8162 -1.9088 3.1237
H 1.2194 2.3945 0.4166
C -0.8077 1.2701 -0.9785
H 2.2099 -0.3584 -0.5104
O -0.8920 -1.9853 2.1707
N -0.3076 -0.7757 1.7385
H 1.0979 -0.5186 -1.8745
H 1.8603 1.0340 -1.5403
C -0.9083 -1.7701 -0.3996

Structure: C/C(=N\O)C(C)(C)C